Calculated reaction enthalpies from bond strengths (gas phase, 298.15 K, bond dissociation enthalpies in kJ/mol, ±3 kJ/mol):

N#CC(O)Cc1ccc([N+](=O)[O-])cc1 + C → CCC(O)C#N + O=[N+]([O-])c1ccccc1
Broken: C-C in N#CC(O)Cc1ccc([N+](=O)[O-])cc1 441.5, C-H in C 438.0
Formed: C-C in CCC(O)C#N 384.9, C-H in O=[N+]([O-])c1ccccc1 474.3
ΔH = 879.5 - 859.2 = 20.3 kJ/mol

N#CCC(C#N)COc1ccccc1 + O → OOc1ccccc1 + CC(C#N)CC#N
Broken: O-C in N#CCC(C#N)COc1ccccc1 283.7, O-H in O 496.4
Formed: O-O in OOc1ccccc1 94.9, C-H in CC(C#N)CC#N 433.2
ΔH = 780.1 - 528.1 = 252.0 kJ/mol